Reaction energies (calculated, gas phase, 298.15 K, from a machine-learned potential, ±0.03 eV):

reaction: ΔH (eV)
- CC(C)(C)c1ccc(C2CC2)nn1 + chlorine, ClCl -> CC(C)(C)c1cc(Cl)c(C2CC2)nn1 + hydrogen chloride, Cl: -1.245
- CC(C)(C)c1ccc(C2CC2)nn1 + chlorine, ClCl -> CC(C)(C)c1nnc(C2CC2)cc1Cl + hydrogen chloride, Cl: -1.113
- CC(C)(C)c1ccc(C2CC2)nn1 + hydrogen, [H][H] -> CC(C)c1ccc(C(C)(C)C)nn1: -1.548
- CC(C)(C)c1ccc(C2CC2)nn1 + chlorine, ClCl -> CC(C)(C)c1ccc(C2CC2Cl)nn1 + hydrogen chloride, Cl: -1.229
- CC(=O)NCCCCCF + chlorine, ClCl -> CC(=O)NCCCCC(F)Cl + hydrogen chloride, Cl: -1.371
- CC(=O)NCCCCCF + methane, C -> CCCCNC(C)=O + CCF: 0.107
- CC(=O)NCCCCCF + water, O -> acetic acid, CC(=O)O + NCCCCCF: 0.275
- CC(=O)NCCCCCF + chlorine, ClCl -> CC(=O)NCC(Cl)CCCF + hydrogen chloride, Cl: -1.430